Bond lengths and angles, calculated (isolated molecules, atoms numbered as in the SMILES, hydrogens last)

C=Cn1cc(C)c(NO)c1

bond	length (Å)
C1=C2	1.333
C2-N3	1.392
N3:C4	1.376
C4:C5	1.369
C5-C6	1.492
C5:C7	1.429
C7-N8	1.411
N8-O9	1.428
C7:C10	1.368
C10:N3	1.382
C1-H11	1.079
C1-H12	1.077
C2-H13	1.081
C4-H14	1.077
C6-H15	1.090
C6-H16	1.092
C6-H17	1.088
N8-H18	1.014
O9-H19	0.960
C10-H20	1.072

angle	value (degrees)
C1-C2-N3	126.0
C2-N3-C4	123.9
C2-N3-C10	127.3
C4-N3-C10	108.9
N3-C4-C5	109.3
C4-C5-C6	128.0
C4-C5-C7	105.8
C6-C5-C7	126.3
C5-C7-N8	123.2
C5-C7-C10	108.8
N8-C7-C10	127.8
C7-N8-O9	109.7
C7-C10-N3	107.2

C=Cn1cc(OC)c(C)c1O[C@]1(C(C)=O)CCO[C@@H](N(C)C)C1

bond	length (Å)
C1=C2	1.335
C2-N3	1.397
N3:C4	1.394
C4:C5	1.365
C5-O6	1.354
O6-C7	1.414
C5:C8	1.429
C8-C9	1.493
C8:C10	1.375
C10-O11	1.354
O11-C12	1.448
C12-C13	1.534
C13-C14	1.505
C13=O15	1.211
C12-C16	1.520
C16-C17	1.519
C17-O18	1.416
O18-C19	1.431
C19-N20	1.430
N20-C21	1.457
N20-C22	1.456
C19-C23	1.522
C10:N3	1.382
C23-C12	1.534
C1-H24	1.076
C1-H25	1.079
C2-H26	1.082
C4-H27	1.074
C7-H28	1.085
C7-H29	1.092
C7-H30	1.092
C9-H31	1.090
C9-H32	1.085
C9-H33	1.091
C14-H34	1.090
C14-H35	1.085
C14-H36	1.089
C16-H37	1.088
C16-H38	1.089
C17-H39	1.097
C17-H40	1.088
C19-H41	1.095
C21-H42	1.089
C21-H43	1.087
C21-H44	1.095
C22-H45	1.096
C22-H46	1.089
C22-H47	1.089
C23-H48	1.090
C23-H49	1.091

angle	value (degrees)
C1-C2-N3	128.2
C2-N3-C4	121.3
C2-N3-C10	129.8
C4-N3-C10	108.4
N3-C4-C5	107.0
C4-C5-O6	129.7
C4-C5-C8	109.6
O6-C5-C8	120.7
C5-O6-C7	113.8
C5-C8-C9	123.0
C5-C8-C10	105.4
C9-C8-C10	131.6
C8-C10-O11	133.4
C8-C10-N3	109.6

C=Cn1cc(P(C)C)c(F)c1SC

bond	length (Å)
C1=C2	1.332
C2-N3	1.401
N3:C4	1.365
C4:C5	1.379
C5-P6	1.808
P6-C7	1.839
P6-C8	1.839
C5:C9	1.419
C9-F10	1.333
C9:C11	1.371
C11-S12	1.732
S12-C13	1.812
C11:N3	1.399
C1-H14	1.079
C1-H15	1.078
C2-H16	1.080
C4-H17	1.076
C7-H18	1.090
C7-H19	1.089
C7-H20	1.089
C8-H21	1.090
C8-H22	1.089
C8-H23	1.089
C13-H24	1.086
C13-H25	1.088
C13-H26	1.087

angle	value (degrees)
C1-C2-N3	125.2
C2-N3-C4	127.0
C2-N3-C11	124.1
C4-N3-C11	108.9
N3-C4-C5	110.3
C4-C5-P6	124.1
C4-C5-C9	104.4
P6-C5-C9	131.4
C5-P6-C7	100.3
C5-P6-C8	100.3
C7-P6-C8	99.1
C5-C9-F10	124.9
C5-C9-C11	110.7
F10-C9-C11	124.4

C=Cn1cc(SC)c([C@H](C)c2nnccc2C#N)n1

bond	length (Å)
C1=C2	1.329
C2-N3	1.403
N3:C4	1.354
C4:C5	1.377
C5-S6	1.747
S6-C7	1.809
C5:C8	1.422
C8-C9	1.500
C9-C10	1.527
C9-C11	1.513
C11:N12	1.332
N12:N13	1.329
N13:C14	1.331
C14:C15	1.389
C15:C16	1.382
C16-C17	1.433
C17#N18	1.158
C8:N19	1.323
N19:N3	1.351
C16:C11	1.404
C1-H20	1.078
C1-H21	1.078
C2-H22	1.080
C4-H23	1.076
C7-H24	1.088
C7-H25	1.087
C7-H26	1.086
C9-H27	1.092
C10-H28	1.089
C10-H29	1.087
C10-H30	1.087
C14-H31	1.080
C15-H32	1.080

angle	value (degrees)
C1-C2-N3	124.0
C2-N3-C4	126.3
C2-N3-N19	121.4
C4-N3-N19	112.3
N3-C4-C5	107.0
C4-C5-S6	127.5
C4-C5-C8	104.3
S6-C5-C8	128.2
C5-S6-C7	100.7
C5-C8-C9	126.8
C5-C8-N19	111.4
C9-C8-N19	121.8
C8-C9-C10	112.5
C8-C9-C11	109.8

C=Cn1cc([N+](=O)[O-])c(COc2snc(NN)c2C(N)=O)n1

bond	length (Å)
C1=C2	1.327
C2-N3	1.411
N3:C4	1.346
C4:C5	1.375
C5-N6	1.428
N6=O7	1.228
N6-O8	1.222
C5:C9	1.412
C9-C10	1.490
C10-O11	1.429
O11-C12	1.346
C12:S13	1.719
S13:N14	1.657
N14:C15	1.322
C15-N16	1.356
N16-N17	1.404
C15:C18	1.441
C18-C19	1.478
C19-N20	1.351
C19=O21	1.227
C9:N22	1.324
N22:N3	1.351
C18:C12	1.373
C1-H23	1.078
C1-H24	1.077
C2-H25	1.079
C4-H26	1.075
C10-H27	1.091
C10-H28	1.085
N16-H29	1.008
N17-H30	1.013
N17-H31	1.016
N20-H32	1.004
N20-H33	1.003

angle	value (degrees)
C1-C2-N3	123.2
C2-N3-C4	126.1
C2-N3-N22	121.2
C4-N3-N22	112.7
N3-C4-C5	105.5
C4-C5-N6	125.2
C4-C5-C9	106.3
N6-C5-C9	128.5
C5-N6-O7	117.3
C5-N6-O8	117.6
O7-N6-O8	125.1
C5-C9-C10	130.0
C5-C9-N22	109.7
C10-C9-N22	120.3

C=Cn1cc2c(c1)[C@H](/C(=N/C1CCCCC1)OCC)C2

bond	length (Å)
C1=C2	1.333
C2-N3	1.397
N3:C4	1.394
C4:C5	1.365
C5:C6	1.404
C6:C7	1.364
C6-C8	1.513
C8-C9	1.501
C9=N10	1.265
N10-C11	1.457
C11-C12	1.527
C12-C13	1.525
C13-C14	1.525
C14-C15	1.525
C15-C16	1.525
C9-O17	1.369
O17-C18	1.427
C18-C19	1.514
C8-C20	1.595
C7:N3	1.389
C16-C11	1.523
C20-C5	1.517
C1-H21	1.078
C1-H22	1.079
C2-H23	1.081
C4-H24	1.076
C7-H25	1.074
C8-H26	1.091
C11-H27	1.095
C12-H28	1.092
C12-H29	1.094
C13-H30	1.094
C13-H31	1.091
C14-H32	1.091
C14-H33	1.094
C15-H34	1.091
C15-H35	1.095
C16-H36	1.094
C16-H37	1.091
C18-H38	1.090
C18-H39	1.088
C19-H40	1.090
C19-H41	1.090
C19-H42	1.088
C20-H43	1.090
C20-H44	1.089

angle	value (degrees)
C1-C2-N3	126.3
C2-N3-C4	122.5
C2-N3-C7	126.5
C4-N3-C7	111.0
N3-C4-C5	105.6
C4-C5-C6	108.6
C4-C5-C20	157.7
C6-C5-C20	93.6
C5-C6-C7	109.4
C5-C6-C8	93.6
C7-C6-C8	157.0
C6-C7-N3	105.3
C6-C8-C9	116.6
C6-C8-C20	86.5